## Computed effects of one substituent (gas phase, 298.15 K, from a machine-learned potential, ±2 kJ/mol)

### Bond dissociation enthalpy

{"substituent": "hydroxy", "molecule": "O=S(=O)(CO)NCBr", "product": "O=S(=O)(CO)N[CH]Br + [H]", "bond_dissociation_enthalpy_kj_per_mol": 406.7}
{"substituent": "ethynyl", "molecule": "C#CCS(=O)(=O)NCBr", "product": "C#CCS(=O)(=O)N[CH]Br + [H]", "bond_dissociation_enthalpy_kj_per_mol": 407.3}
{"substituent": "formyl", "molecule": "O=CCS(=O)(=O)NCBr", "product": "O=CCS(=O)(=O)N[CH]Br + [H]", "bond_dissociation_enthalpy_kj_per_mol": 410.2}
{"substituent": "benzyl", "molecule": "O=S(=O)(CCc1ccccc1)NCBr", "product": "O=S(=O)(CCc1ccccc1)N[CH]Br + [H]", "bond_dissociation_enthalpy_kj_per_mol": 413.1}
{"substituent": "methoxycarbonyl", "molecule": "COC(=O)CS(=O)(=O)NCBr", "product": "COC(=O)CS(=O)(=O)N[CH]Br + [H]", "bond_dissociation_enthalpy_kj_per_mol": 414.5}

{"substituent": "vinyl", "molecule": "C=Cc1cccc(CCc2ccccc2)c1", "product": "C=Cc1c[c]ccc1 + [CH2]Cc1ccccc1", "bond_dissociation_enthalpy_kj_per_mol": 438.7}
{"substituent": "isopropyl", "molecule": "CC(C)c1cccc(CCc2ccccc2)c1", "product": "CC(C)c1c[c]ccc1 + [CH2]Cc1ccccc1", "bond_dissociation_enthalpy_kj_per_mol": 438.7}
{"substituent": "methylperoxy", "molecule": "COOc1cccc(CCc2ccccc2)c1", "product": "COOc1c[c]ccc1 + [CH2]Cc1ccccc1", "bond_dissociation_enthalpy_kj_per_mol": 441.2}
{"substituent": "hydroxymethyl", "molecule": "OCc1cccc(CCc2ccccc2)c1", "product": "OCc1c[c]ccc1 + [CH2]Cc1ccccc1", "bond_dissociation_enthalpy_kj_per_mol": 441.4}
{"substituent": "acetoxy", "molecule": "CC(=O)Oc1cccc(CCc2ccccc2)c1", "product": "CC(=O)Oc1c[c]ccc1 + [CH2]Cc1ccccc1", "bond_dissociation_enthalpy_kj_per_mol": 441.7}

### Deprotonation enthalpy

{"substituent": "cyanomethyl", "molecule": "N#CCCC(=N)OCC(=O)O", "product": "N#CCCC(=N)O[CH-]C(=O)O", "deprotonation_enthalpy_kj_per_mol": 1486.5}
{"substituent": "allyl", "molecule": "C=CCCC(=N)OCC(=O)O", "product": "C=CCCC(=N)O[CH-]C(=O)O", "deprotonation_enthalpy_kj_per_mol": 1506.6}
{"substituent": "cyclobutyl", "molecule": "N=C(CC1CCC1)OCC(=O)O", "product": "N=C(CC1CCC1)O[CH-]C(=O)O", "deprotonation_enthalpy_kj_per_mol": 1509.4}
{"substituent": "H", "molecule": "CC(=N)OCC(=O)O", "product": "CC(=N)O[CH-]C(=O)O", "deprotonation_enthalpy_kj_per_mol": 1515.1}
{"substituent": "methoxymethyl", "molecule": "COCCC(=N)OCC(=O)O", "product": "COCCC(=N)O[CH-]C(=O)O", "deprotonation_enthalpy_kj_per_mol": 1517.6}